## Calculated reaction enthalpies from bond strengths (isolated molecules, 298.15 K, bond dissociation enthalpies in kJ/mol, ±2 kJ/mol)

CC(=O)OCSCC1CC1 + ClCl -> ClCSCC1CC1 + CC(=O)OCl: ΔH 60.2 kJ/mol
  broken: C-O in CC(=O)OCSCC1CC1 337.8, Cl-Cl in ClCl 242.0
  formed: C-Cl in ClCSCC1CC1 322.9, O-Cl in CC(=O)OCl 196.7